Vibrations, calculated (isolated molecules, harmonic)

N#Cc1c[nH]nn1, C3H2N4:

Frequencies (harmonic, cm-1): 175, 175, 487, 540, 580, 604, 682, 726, 828, 982, 1030, 1044, 1130, 1264, 1306, 1339, 1494, 1577, 2302, 3300, 3664
Zero-point energy: 36.1 kcal/mol
Entropy at 298.15 K (vibrations below 60 cm^-1 counted as 60): 311.2 J/(mol K)
Rotational constants (GHz): 9.900, 2.017, 1.675

CC(=O)O[C@H](Cc1ccccc1)CN(C)C, C13H19NO2:

Frequencies (harmonic, cm-1): 21, 47, 54, 55, 67, 79, 96, 122, 144, 216, 244, 260, 262, 284, 303, 379, 406, 407, 415, 453, 486, 498, 524, 606, 629, 657, 660, 714, 761, 815, 850, 863, 876, 913, 935, 961, 990, 1004, 1007, 1018, 1045, 1053, 1066, 1069, 1072, 1078, 1102, 1118, 1136, 1171, 1178, 1198, 1216, 1232, 1252, 1287, 1301, 1312, 1334, 1351, 1359, 1366, 1400, 1412, 1432, 1445, 1472, 1480, 1484, 1487, 1488, 1495, 1498, 1508, 1510, 1519, 1533, 1631, 1654, 1793, 2939, 2941, 2947, 3062, 3064, 3074, 3078, 3084, 3097, 3114, 3122, 3130, 3138, 3168, 3174, 3180, 3185, 3192, 3205
Zero-point energy: 189.4 kcal/mol
Entropy at 298.15 K (vibrations below 60 cm^-1 counted as 60): 550.3 J/(mol K)
Rotational constants (GHz): 0.520, 0.487, 0.285

COC(=O)/C=C/c1cccc(C(C)=O)c1, C12H12O3:

Frequencies (harmonic, cm-1): 18, 41, 60, 68, 98, 147, 154, 160, 175, 209, 233, 280, 288, 345, 374, 414, 464, 500, 517, 589, 595, 621, 694, 712, 739, 755, 809, 886, 898, 938, 940, 959, 998, 999, 1014, 1016, 1048, 1053, 1101, 1118, 1186, 1189, 1208, 1214, 1228, 1282, 1312, 1339, 1347, 1359, 1394, 1475, 1478, 1478, 1488, 1496, 1508, 1517, 1628, 1649, 1696, 1748, 1778, 3047, 3068, 3118, 3149, 3163, 3167, 3181, 3182, 3198, 3204, 3212, 3213
Zero-point energy: 134.3 kcal/mol
Entropy at 298.15 K (vibrations below 60 cm^-1 counted as 60): 513.0 J/(mol K)
Rotational constants (GHz): 1.256, 0.244, 0.205

COC(=O)/C=C\c1cccc(C(C)=O)c1, C12H12O3:

Frequencies (harmonic, cm-1): 13, 32, 50, 81, 126, 151, 159, 168, 170, 205, 242, 303, 361, 371, 376, 427, 456, 494, 532, 595, 612, 623, 696, 710, 735, 778, 820, 849, 875, 952, 963, 966, 972, 1010, 1017, 1020, 1041, 1048, 1111, 1114, 1182, 1186, 1202, 1215, 1234, 1292, 1299, 1348, 1357, 1399, 1461, 1472, 1475, 1486, 1487, 1497, 1508, 1521, 1623, 1648, 1676, 1746, 1767, 3048, 3065, 3119, 3137, 3146, 3166, 3174, 3181, 3196, 3197, 3214, 3256
Zero-point energy: 134.7 kcal/mol
Entropy at 298.15 K (vibrations below 60 cm^-1 counted as 60): 504.5 J/(mol K)
Rotational constants (GHz): 0.959, 0.349, 0.257

CO[C@]12CCN[C@H]1OC[C@H](N(O)CO)C2, C9H18N2O4:

Frequencies (harmonic, cm-1): 50, 66, 110, 124, 153, 163, 183, 211, 259, 270, 288, 314, 328, 392, 406, 416, 435, 458, 490, 517, 561, 576, 612, 642, 703, 768, 787, 831, 859, 879, 886, 913, 964, 965, 982, 996, 1020, 1050, 1070, 1083, 1105, 1112, 1138, 1139, 1155, 1161, 1172, 1185, 1186, 1224, 1231, 1260, 1274, 1288, 1295, 1310, 1332, 1335, 1355, 1387, 1391, 1396, 1407, 1419, 1451, 1456, 1460, 1480, 1482, 1498, 1498, 1501, 1514, 1522, 1532, 2960, 2974, 3020, 3022, 3036, 3062, 3071, 3077, 3101, 3108, 3110, 3122, 3126, 3130, 3142, 3549, 3635, 3816
Zero-point energy: 180.8 kcal/mol
Entropy at 298.15 K (vibrations below 60 cm^-1 counted as 60): 487.6 J/(mol K)
Rotational constants (GHz): 1.076, 0.457, 0.395

CO[C@]12CCN[C@@H]1OC[C@@H](N(O)CO)C2, C9H18N2O4:

Frequencies (harmonic, cm-1): 43, 74, 100, 125, 132, 157, 180, 197, 232, 250, 262, 303, 320, 339, 353, 379, 394, 430, 465, 488, 528, 567, 584, 623, 674, 700, 759, 821, 844, 848, 885, 913, 942, 974, 995, 1025, 1027, 1052, 1066, 1077, 1118, 1122, 1141, 1145, 1152, 1162, 1178, 1185, 1194, 1223, 1229, 1264, 1302, 1302, 1307, 1329, 1331, 1342, 1350, 1356, 1376, 1400, 1404, 1418, 1425, 1431, 1460, 1475, 1491, 1502, 1503, 1504, 1517, 1524, 1527, 2886, 2976, 3003, 3053, 3055, 3055, 3061, 3067, 3076, 3094, 3122, 3126, 3131, 3132, 3135, 3585, 3824, 3830
Zero-point energy: 180.2 kcal/mol
Entropy at 298.15 K (vibrations below 60 cm^-1 counted as 60): 497.8 J/(mol K)
Rotational constants (GHz): 1.086, 0.423, 0.365